Reaction enthalpies from bond strengths (calculated, isolated molecules, 298.15 K, bond dissociation enthalpies in kJ/mol, from a machine-learned potential, ±1.9 kJ/mol)

N#CC1COC(N)C1 + hydrogen ([H][H]) -> ammonia (N) + N#CC1CCOC1; broken N-C in N#CC1COC(N)C1 369.5, H-H in hydrogen ([H][H]) 435.4; formed N-H in ammonia (N) 448.6, C-H in N#CC1CCOC1 394.1; ΔH 804.9 - 842.7 = -37.8 kJ/mol

OC1CC(F)O1 + chloromethane (CCl) -> methane (C) + OC1(Cl)CC(F)O1; broken H-C in OC1CC(F)O1 408.1, C-Cl in chloromethane (CCl) 349.7; formed H-C in methane (C) 438.0, C-Cl in OC1(Cl)CC(F)O1 356.7; ΔH 757.8 - 794.7 = -36.9 kJ/mol

CC(=N)NC(C)=O + ammonia (N) -> CC(=N)N + acetamide (CC(N)=O); broken C-N in CC(=N)NC(C)=O 421.6, N-H in ammonia (N) 448.6; formed C-N in CC(=N)N 403.9, N-H in acetamide (CC(N)=O) 466.9; ΔH 870.2 - 870.8 = -0.6 kJ/mol

C#CC1CCN(O)CC1 + chloromethane (CCl) -> propyne (C#CC) + ON1CCC(Cl)CC1; broken C-C in C#CC1CCN(O)CC1 520.9, C-Cl in chloromethane (CCl) 349.7; formed C-C in propyne (C#CC) 528.0, C-Cl in ON1CCC(Cl)CC1 358.9; ΔH 870.6 - 886.9 = -16.3 kJ/mol

CC#CC(O)C(=O)CO + hydrogen sulfide (S) -> CC#CC(O)C(=O)CS + water (O); broken C-O in CC#CC(O)C(=O)CO 369.6, S-H in hydrogen sulfide (S) 380.5; formed C-S in CC#CC(O)C(=O)CS 284.1, O-H in water (O) 496.4; ΔH 750.1 - 780.5 = -30.4 kJ/mol